**Computed conformers (isolated molecules, atoms numbered as in the SMILES, hydrogens last, machine-learned potential, ±0.1 kcal/mol)**

C[C@H]1COC[C@H]2CCC[C@@]21C(=O)CC1CC1

conformer: shape | relative energy (kcal/mol)
1: C9-C10-C11-O12 148°; C10-C11-C13-C14 -166°; C11-C13-C14-C15 159°; C1 on C2 equatorial; C7 on C6 equatorial; C9 on C10 equatorial; C11 on C10 axial | 0.00
2: C9-C10-C11-O12 137°; C10-C11-C13-C14 98°; C11-C13-C14-C15 136°; C1 on C2 equatorial; C7 on C6 equatorial; C9 on C10 equatorial; C11 on C10 axial | 0.84
3: C9-C10-C11-O12 179°; C10-C11-C13-C14 -106°; C11-C13-C14-C15 164°; C1 on C2 equatorial; C7 on C6 equatorial; C9 on C10 equatorial; C11 on C10 axial | 1.93
4: C9-C10-C11-O12 138°; C10-C11-C13-C14 -151°; C11-C13-C14-C15 29°; C1 on C2 equatorial; C7 on C6 equatorial; C9 on C10 equatorial; C11 on C10 axial | 2.18

C[C@H]1COC[C@@H]2CCC[C@@]21C(=O)CC1CC1

1: C9-C10-C11-O12 119°; C10-C11-C13-C14 -154°; C11-C13-C14-C15 95°; C1 on C2 axial; C7 on C6 equatorial; C9 on C10 axial; C11 on C10 equatorial | 0.00
2: C9-C10-C11-O12 159°; C10-C11-C13-C14 -176°; C11-C13-C14-C15 -89°; C1 on C2 equatorial; C7 on C6 axial; C9 on C10 equatorial; C11 on C10 axial | 0.79
3: C9-C10-C11-O12 -137°; C10-C11-C13-C14 -129°; C11-C13-C14-C15 166°; C1 on C2 equatorial; C7 on C6 axial; C9 on C10 equatorial; C11 on C10 axial | 1.18
4: C9-C10-C11-O12 154°; C10-C11-C13-C14 100°; C11-C13-C14-C15 74°; C1 on C2 equatorial; C7 on C6 axial; C9 on C10 equatorial; C11 on C10 axial | 1.39
5: C9-C10-C11-O12 -146°; C10-C11-C13-C14 -110°; C11-C13-C14-C15 24°; C1 on C2 equatorial; C7 on C6 axial; C9 on C10 equatorial; C11 on C10 axial | 1.41

CC#CCN(C)/C=C\[S@](C)=O

1: C3-C4-N5-C6 69°; C4-N5-C7-C8 158°; C7-C8-S9-C10 -159° | 0.00
2: C3-C4-N5-C6 69°; C4-N5-C7-C8 158°; C7-C8-S9-C10 -159° | 0.00
3: C3-C4-N5-C6 69°; C4-N5-C7-C8 157°; C7-C8-S9-C10 -157° | 0.00
4: C3-C4-N5-C6 -67°; C4-N5-C7-C8 -157°; C7-C8-S9-C10 -138° | 0.43

C/C(=C/CF)CN

1: C2-C3-C4-F5 -64°; C1-C2-C6-N7 -77°; C2-C6-N7-H16 -70° | 0.00
2: C2-C3-C4-F5 -127°; C1-C2-C6-N7 -64°; C2-C6-N7-H16 -70° | 0.36
3: C2-C3-C4-F5 -75°; C1-C2-C6-N7 180°; C2-C6-N7-H16 -178° | 1.61
4: C2-C3-C4-F5 -180°; C1-C2-C6-N7 180°; C2-C6-N7-H16 61° | 3.68

C/C(=C\CF)CN

1: C2-C3-C4-F5 -122°; C1-C2-C6-N7 63°; C2-C6-N7-H16 -174° | 0.00
2: C2-C3-C4-F5 -121°; C1-C2-C6-N7 -180°; C2-C6-N7-H16 60° | 0.01
3: C2-C3-C4-F5 -120°; C1-C2-C6-N7 174°; C2-C6-N7-H16 173° | 0.35
4: C2-C3-C4-F5 124°; C1-C2-C6-N7 57°; C2-C6-N7-H16 172° | 1.55

CN(C)[C@]1(Cl)CC[C@](N)(OC(F)(F)F)C1

1: C1-N2-C4-Cl5 -63°; C7-C8-N9-H26 177°; C7-C8-O10-C11 51°; C8-O10-C11-F12 39° | 0.00
2: C1-N2-C4-Cl5 -63°; C7-C8-N9-H26 180°; C7-C8-O10-C11 -162°; C8-O10-C11-F12 89° | 0.42
3: C1-N2-C4-Cl5 -66°; C7-C8-N9-H26 -47°; C7-C8-O10-C11 172°; C8-O10-C11-F12 160° | 1.27
4: C1-N2-C4-Cl5 66°; C7-C8-N9-H26 172°; C7-C8-O10-C11 80°; C8-O10-C11-F12 -163° | 1.87
5: C1-N2-C4-Cl5 60°; C7-C8-N9-H26 -67°; C7-C8-O10-C11 48°; C8-O10-C11-F12 164° | 2.08